## Calculated effects of one substituent (gas phase, 298.15 K, machine-learned potential, ±0.5 kcal/mol)

### Bond dissociation enthalpy

substituent	molecule	product	bond dissociation enthalpy (kcal/mol)
cyanomethyl	N#CCC=C=CCC1CC1	N#CCC=C=[C]CC1CC1 + [H]	88.2
2-thienyl	C(=CCC1CC1)=Cc1cccs1	[C](=C=Cc1cccs1)CC1CC1 + [H]	80.1
acetoxy	CC(=O)OC=C=CCC1CC1	CC(=O)OC=C=[C]CC1CC1 + [H]	86.1
4-pyridyl	C(=CCC1CC1)=Cc1ccncc1	[C](=C=Cc1ccncc1)CC1CC1 + [H]	82.5
methylthio	CSC=C=CCC1CC1	CSC=C=[C]CC1CC1 + [H]	84.4
H	C=C=CCC1CC1	C=C=[C]CC1CC1 + [H]	88.3
propargyl	C#CCC=C=CCC1CC1	C#CCC=C=[C]CC1CC1 + [H]	88.0
mercapto	SC=C=CCC1CC1	SC=C=[C]CC1CC1 + [H]	84.2
cyano	N#CC=C=CCC1CC1	N#CC=C=[C]CC1CC1 + [H]	84.9
4-chlorophenyl	Clc1ccc(C=C=CCC2CC2)cc1	Clc1ccc(C=C=[C]CC2CC2)cc1 + [H]	82.1

substituent	molecule	product	bond dissociation enthalpy (kcal/mol)
carbamoyl	NC(=O)C1CO1	NC(=O)[C]1CO1 + [H]	103.0
fluoromethyl	FCC1CO1	FC[C]1CO1 + [H]	104.1
4-methoxyphenyl	COc1ccc(C2CO2)cc1	COc1ccc([C]2CO2)cc1 + [H]	97.4
carboxymethyl	O=C(O)CC1CO1	O=C(O)C[C]1CO1 + [H]	103.7
4-methylphenyl	Cc1ccc(C2CO2)cc1	Cc1ccc([C]2CO2)cc1 + [H]	97.3
difluoromethyl	FC(F)C1CO1	FC(F)[C]1CO1 + [H]	105.0
methoxycarbonyl	COC(=O)C1CO1	COC(=O)[C]1CO1 + [H]	101.5
cyano	N#CC1CO1	N#C[C]1CO1 + [H]	100.4
acetoxy	CC(=O)OC1CO1	CC(=O)O[C]1CO1 + [H]	105.7
chloro	ClC1CO1	Cl[C]1CO1 + [H]	102.4
trifluoromethoxy	FC(F)(F)OC1CO1	FC(F)(F)O[C]1CO1 + [H]	105.7
mercapto	SC1CO1	S[C]1CO1 + [H]	99.1
carboxy	O=C(O)C1CO1	O=C(O)[C]1CO1 + [H]	101.3
cyclobutyl	C1CC(C2CO2)C1	C1CC([C]2CO2)C1 + [H]	102.0
silyl	[SiH3]C1CO1	[SiH3][C]1CO1 + [H]	96.7
amino	NC1CO1	N[C]1CO1 + [H]	104.3
cyclopropyl	C1CC1C1CO1	C1O[C]1C1CC1 + [H]	101.6
bromo	BrC1CO1	Br[C]1CO1 + [H]	101.6
acetyl	CC(=O)C1CO1	CC(=O)[C]1CO1 + [H]	98.1
benzyl	c1ccc(CC2CO2)cc1	c1ccc(C[C]2CO2)cc1 + [H]	103.3
vinyl	C=CC1CO1	C=C[C]1CO1 + [H]	93.5
4-nitrophenyl	O=[N+]([O-])c1ccc(C2CO2)cc1	O=[N+]([O-])c1ccc([C]2CO2)cc1 + [H]	95.1
4-aminophenyl	Nc1ccc(C2CO2)cc1	Nc1ccc([C]2CO2)cc1 + [H]	97.2
formyl	O=CC1CO1	O=C[C]1CO1 + [H]	97.2
methyl	CC1CO1	C[C]1CO1 + [H]	102.4
dimethylphosphino	CP(C)C1CO1	CP(C)[C]1CO1 + [H]	97.8
allyl	C=CCC1CO1	C=CC[C]1CO1 + [H]	102.5
trifluoromethyl	FC(F)(F)C1CO1	FC(F)(F)[C]1CO1 + [H]	105.7
hydroxy	OC1CO1	O[C]1CO1 + [H]	102.7
dihydroxyboryl	OB(O)C1CO1	OB(O)[C]1CO1 + [H]	96.9
phenoxy	c1ccc(OC2CO2)cc1	c1ccc(O[C]2CO2)cc1 + [H]	104.0
isopropyl	CC(C)C1CO1	CC(C)[C]1CO1 + [H]	102.6
methoxymethyl	COCC1CO1	COC[C]1CO1 + [H]	102.8
H	C1CO1	[CH]1CO1 + [H]	103.9
nitro	O=[N+]([O-])C1CO1	O=[N+]([O-])[C]1CO1 + [H]	107.3
hydroxymethyl	OCC1CO1	OC[C]1CO1 + [H]	103.5
2-oxopropyl	CC(=O)CC1CO1	CC(=O)C[C]1CO1 + [H]	101.9
tert-butyl	CC(C)(C)C1CO1	CC(C)(C)[C]1CO1 + [H]	102.3
2-furyl	c1coc(C2CO2)c1	c1coc([C]2CO2)c1 + [H]	97.0
2-thienyl	c1csc(C2CO2)c1	c1csc([C]2CO2)c1 + [H]	95.2

### Deprotonation enthalpy

substituent	molecule	product	deprotonation enthalpy (kcal/mol)
2-hydroxyethyl	NC(CCO)C(=O)NCc1ccccc1	[NH-]C(CCO)C(=O)NCc1ccccc1	363.9
acetyl	CC(=O)C(N)C(=O)NCc1ccccc1	CC(=O)C([NH-])C(=O)NCc1ccccc1	368.3
amino	NC(N)C(=O)NCc1ccccc1	[NH-]C(N)C(=O)NCc1ccccc1	374.0
phenyl	NC(C(=O)NCc1ccccc1)c1ccccc1	[NH-]C(C(=O)NCc1ccccc1)c1ccccc1	372.0
hydroxymethyl	NC(CO)C(=O)NCc1ccccc1	[NH-]C(CO)C(=O)NCc1ccccc1	369.9
formyl	NC(C=O)C(=O)NCc1ccccc1	[NH-]C(C=O)C(=O)NCc1ccccc1	367.0
vinyl	C=CC(N)C(=O)NCc1ccccc1	C=CC([NH-])C(=O)NCc1ccccc1	372.7
dimethylamino	CN(C)C(N)C(=O)NCc1ccccc1	CN(C)C([NH-])C(=O)NCc1ccccc1	375.1
cyano	N#CC(N)C(=O)NCc1ccccc1	N#CC([NH-])C(=O)NCc1ccccc1	360.5
methoxycarbonyl	COC(=O)C(N)C(=O)NCc1ccccc1	COC(=O)C([NH-])C(=O)NCc1ccccc1	370.4
difluoromethyl	NC(C(=O)NCc1ccccc1)C(F)F	[NH-]C(C(=O)NCc1ccccc1)C(F)F	369.5
carbamoyl	NC(=O)C(N)C(=O)NCc1ccccc1	[NH-]C(C(N)=O)C(=O)NCc1ccccc1	370.3
methoxy	COC(N)C(=O)NCc1ccccc1	COC([NH-])C(=O)NCc1ccccc1	370.2
cyclopropyl	NC(C(=O)NCc1ccccc1)C1CC1	[NH-]C(C(=O)NCc1ccccc1)C1CC1	374.6
hydroxy	NC(O)C(=O)NCc1ccccc1	[NH-]C(O)C(=O)NCc1ccccc1	371.0
acetamido	CC(=O)NC(N)C(=O)NCc1ccccc1	CC(=O)NC([NH-])C(=O)NCc1ccccc1	372.6
trifluoromethyl	NC(C(=O)NCc1ccccc1)C(F)(F)F	[NH-]C(C(=O)NCc1ccccc1)C(F)(F)F	364.0
ethynyl	C#CC(N)C(=O)NCc1ccccc1	C#CC([NH-])C(=O)NCc1ccccc1	371.2